# Tautomers, calculated (gas phase, 298.15 K, ±0.4 to 1 kcal/mol)

tautomer A                              tautomer B                                  ΔH (A to B) (kcal/mol)  ΔG (A to B) (kcal/mol)  B at equilibrium (%)
CC(=O)c1c[nH]c2cc(N)ccc12               C=C(O)C1C=Nc2cc(N)ccc21                     26.0                    26.5                    <1
CC(=O)c1c[nH]c2cc(N)ccc12               CC(=O)C1C=Nc2cc(N)ccc21                     14.1                    14.2                    <1
CC(=O)c1c[nH]c2cc(N)ccc12               C=C(O)c1c[nH]c2cc(N)ccc12                   14.1                    14.8                    <1
CC(=O)c1c[nH]c2cc(N)ccc12               CC(O)=C1C=Nc2cc(N)ccc21                     15.1                    15.4                    <1
COC(=O)c1c[nH]c2cc(O)ccc12              COC(=O)C1=CN=C2CC(=O)CC=C12                 28.6                    27.9                    <1
COC(=O)c1c[nH]c2cc(O)ccc12              COC(O)=C1C=NC2=CC(=O)C=CC21                 56.0                    55.5                    <1
COC(=O)c1c[nH]c2cc(O)ccc12              COC(=O)C1=CN=C2C=C(O)CC=C12                 28.3                    28.1                    <1
COC(=O)c1c[nH]c2cc(O)ccc12              COC(=O)c1c[nH]c2c1=CCC(=O)C=2               21.1                    20.4                    <1
C#Cc1cccc(OC(C)=O)c1N(C)C               C#Cc1cccc(OC(=C)O)c1N(C)C                   23.5                    24.6                    <1
CCc1ccc(C(N)=O)cn1                      CC=C1C=CC(C(=N)O)=CN1                       29.2                    29.3                    <1
CCc1ccc(C(N)=O)cn1                      CCc1ccc(C(=N)O)cn1                          11.6                    11.9                    <1
CCc1ccc(C(N)=O)cn1                      CC=C1C=CC(C(N)=O)C=N1                       26.7                    26.6                    <1
CCc1ccc(C(N)=O)cn1                      CC=C1C=CC(C(N)=O)=CN1                       18.3                    18.1                    <1
CSCNC(=O)CS(C)(=O)=O                    CSCNC(O)=CS(C)(=O)=O                        16.9                    16.7                    <1
CSCNC(=O)CS(C)(=O)=O                    CSCN=C(O)CS(C)(=O)=O                        14.0                    13.9                    <1
CC(=O)NCNC(=O)COC(C)=O                  CC(=O)OCC(O)=NCN=C(C)O                      28.3                    27.9                    <1
CC(=O)NCNC(=O)COC(C)=O                  C=C(O)OCC(=O)NCN=C(C)O                      45.4                    45.1                    <1
CC(=O)NCNC(=O)COC(C)=O                  C=C(O)OC=C(O)NCNC(C)=O                      55.0                    55.0                    <1
CC(=O)NCNC(=O)COC(C)=O                  C=C(O)NCNC(O)=COC(C)=O                      53.8                    54.1                    <1
N#Cn1cc2ncc3c(c2c1C(=O)c1ccncc1)NCCCC3  N#Cn1cc2ncc3c(c2c1=C(O)c1ccncc1)NCCCC=3     26.0                    26.0                    <1
N#Cn1cc2ncc3c(c2c1C(=O)c1ccncc1)NCCCC3  N#Cn1cc2ncc3c(c2c1C(O)=C1C=CNC=C1)=NCCCC=3  29.7                    29.3                    <1
N#Cn1cc2ncc3c(c2c1C(=O)c1ccncc1)NCCCC3  N#Cn1cc2c(c1C(=O)c1ccncc1)C1=NCCCCC1=CN2    14.2                    13.2                    <1
N#Cn1cc2ncc3c(c2c1C(=O)c1ccncc1)NCCCC3  N#Cn1cc2ncc3c(c2c1C(=O)C1C=CNC=C1)=NCCCC=3  39.5                    38.6                    <1
O=CCS(=O)(=O)NCS                        O=S(=O)(C=CO)NCS                            3.8                     3.8                     <1